Electron affinities of radicals (calculated, isolated molecules, 298.15 K, ±2 kJ/mol)

| radical | anion | electron affinity (kJ/mol) |
| --- | --- | --- |
| C[C](CC(F)(F)F)C(N)=O | C[C-](CC(F)(F)F)C(N)=O | 171 |
| CC(CC(F)(F)F)C([NH])=O | CC(CC(F)(F)F)C([NH-])=O | 308 |